# Bond dissociation enthalpies of CC(CBr)CCO, computed (gas phase, 298.15 K, ±0.4 kcal/mol)

bond	radicals formed	bond dissociation enthalpy (kcal/mol)
C-C	[CH3] (methyl radical) + OCC[CH]CBr	84.8
C-C	C[CH]CCO + [CH2]Br	88.9
C-Br	[CH2]C(C)CCO + [Br] (bromine atom)	72.1
C-C	C[CH]CBr + [CH2]CO	85.3
C-C	[CH2]C(C)CBr + [CH2]O	86.8
C-O	[CH2]CC(C)CBr + [OH] (hydroxyl radical)	94.2
C-H	[CH2]C(CBr)CCO + [H] (hydrogen atom)	102.1
C-H	C[C](CBr)CCO + [H] (hydrogen atom)	92.9
C-H	CC([CH]Br)CCO + [H] (hydrogen atom)	98.7
C-H	CC([CH]CO)CBr + [H] (hydrogen atom)	99.5
C-H	CC(CBr)C[CH]O + [H] (hydrogen atom)	94.4
O-H	CC(CBr)CC[O] + [H] (hydrogen atom)	104.9